## Enthalpies of homolysis of N#CC[SiH2]C[N+](=O)[O-] (computed, isolated molecules, 298.15 K, ±1.9 kJ/mol)

| bond | radicals formed | enthalpy of homolysis (kJ/mol) |
| --- | --- | --- |
| C-C | [C]#N + [CH2][SiH2]C[N+](=O)[O-] | 501 |
| C-Si | [CH2]C#N + O=[N+]([O-])C[SiH2] | 351 |
| C-Si | N#CC[SiH2] + [CH2][N+](=O)[O-] | 371 |
| C-H | N#C[CH][SiH2]C[N+](=O)[O-] + [H] | 394 |
| Si-H | N#CC[SiH]C[N+](=O)[O-] + [H] | 393 |
| C-H | N#CC[SiH2][CH][N+](=O)[O-] + [H] | 408 |
| C-N | [CH2][SiH2]CC#N + O=[N+][O-] | 241 |